Calculated bond lengths and angles (isolated molecules, atoms numbered as in the SMILES, hydrogens last)

C=C(C)[C@H](N)CC(=O)OC

bond: length (Å)
- C1=C2: 1.335
- C2-C3: 1.500
- C2-C4: 1.510
- C4-N5: 1.465
- C4-C6: 1.524
- C6-C7: 1.504
- C7=O8: 1.207
- C7-O9: 1.341
- O9-C10: 1.432
- C1-H11: 1.082
- C1-H12: 1.082
- C3-H13: 1.089
- C3-H14: 1.091
- C3-H15: 1.088
- C4-H16: 1.096
- N5-H17: 1.013
- N5-H18: 1.012
- C6-H19: 1.091
- C6-H20: 1.091
- C10-H21: 1.087
- C10-H22: 1.087
- C10-H23: 1.083

angle: value (degrees)
- C1-C2-C3: 122.3
- C1-C2-C4: 120.2
- C3-C2-C4: 117.5
- C2-C4-N5: 109.5
- C2-C4-C6: 110.6
- N5-C4-C6: 108.8
- C4-C6-C7: 112.9
- C6-C7-O8: 125.8
- C6-C7-O9: 111.1
- O8-C7-O9: 123.1
- C7-O9-C10: 114.6

C=C(C)[C@H](N)C[C@H]1CO1

bond: length (Å)
- C1=C2: 1.335
- C2-C3: 1.499
- C2-C4: 1.510
- C4-N5: 1.464
- C4-C6: 1.529
- C6-C7: 1.500
- C7-C8: 1.460
- C8-O9: 1.431
- O9-C7: 1.437
- C1-H10: 1.082
- C1-H11: 1.082
- C3-H12: 1.088
- C3-H13: 1.092
- C3-H14: 1.089
- C4-H15: 1.099
- N5-H16: 1.012
- N5-H17: 1.011
- C6-H18: 1.092
- C6-H19: 1.091
- C7-H20: 1.086
- C8-H21: 1.082
- C8-H22: 1.083

angle: value (degrees)
- C1-C2-C3: 122.5
- C1-C2-C4: 120.3
- C3-C2-C4: 117.2
- C2-C4-N5: 109.2
- C2-C4-C6: 111.7
- N5-C4-C6: 108.6
- C4-C6-C7: 112.1
- C6-C7-C8: 122.2
- C6-C7-O9: 116.6
- C8-C7-O9: 59.2
- C7-C8-O9: 59.6
- C8-O9-C7: 61.2

C=C(C)[C@H](N)CCCO

bond: length (Å)
- C1=C2: 1.335
- C2-C3: 1.502
- C2-C4: 1.513
- C4-N5: 1.471
- C4-C6: 1.528
- C6-C7: 1.532
- C7-C8: 1.523
- C8-O9: 1.415
- C1-H10: 1.082
- C1-H11: 1.082
- C3-H12: 1.088
- C3-H13: 1.091
- C3-H14: 1.091
- C4-H15: 1.093
- N5-H16: 1.013
- N5-H17: 1.012
- C6-H18: 1.092
- C6-H19: 1.093
- C7-H20: 1.092
- C7-H21: 1.092
- C8-H22: 1.090
- C8-H23: 1.098
- O9-H24: 0.970

angle: value (degrees)
- C1-C2-C3: 121.7
- C1-C2-C4: 120.2
- C3-C2-C4: 118.1
- C2-C4-N5: 113.6
- C2-C4-C6: 111.8
- N5-C4-C6: 109.5
- C4-C6-C7: 115.4
- C6-C7-C8: 114.8
- C7-C8-O9: 113.3

C=C(C)[C@H](N)CCF

bond: length (Å)
- C1=C2: 1.335
- C2-C3: 1.500
- C2-C4: 1.510
- C4-N5: 1.467
- C4-C6: 1.528
- C6-C7: 1.507
- C7-F8: 1.393
- C1-H9: 1.082
- C1-H10: 1.082
- C3-H11: 1.089
- C3-H12: 1.088
- C3-H13: 1.092
- C4-H14: 1.095
- N5-H15: 1.012
- N5-H16: 1.012
- C6-H17: 1.092
- C6-H18: 1.093
- C7-H19: 1.090
- C7-H20: 1.089

angle: value (degrees)
- C1-C2-C3: 122.1
- C1-C2-C4: 120.0
- C3-C2-C4: 117.8
- C2-C4-N5: 109.3
- C2-C4-C6: 112.2
- N5-C4-C6: 107.8
- C4-C6-C7: 113.4
- C6-C7-F8: 109.8